Distorted molecules: calculated positions (Å) and forces (eV/Å, ±0.009); atoms in the order of the SMILES, hydrogens last

NC(=O)[C@@H](O)CC(=O)CC1CC1

Energy above the relaxed shape: 10.422 eV

N1: at (0.060, 1.335, -3.702); force (7.937, 0.073, -1.708)
C2: at (-0.311, 0.730, -2.591); force (6.115, -2.029, -2.907)
O3: at (-1.390, 0.763, -2.257); force (-9.012, 0.254, 4.405)
C4: at (0.694, -0.350, -2.077); force (-1.370, -2.619, -6.393)
O5: at (1.956, -0.159, -2.410); force (4.853, 5.852, 2.145)
C6: at (0.569, -0.687, -0.774); force (-7.202, -2.071, 8.756)
C7: at (0.480, 0.469, 0.191); force (4.007, 3.856, -2.125)
O8: at (1.352, 1.316, -0.168); force (-0.523, -0.091, 0.348)
C9: at (-0.278, 0.886, 1.400); force (-2.946, -3.434, 0.386)
C10: at (-0.081, -0.335, 2.338); force (8.622, 4.066, -0.409)
C11: at (-1.078, -0.693, 3.306); force (-4.634, 12.558, 17.846)
C12: at (-0.787, -1.451, 2.401); force (-6.752, -15.045, -13.900)
H13: at (-0.445, 2.062, -4.169); force (-0.106, 0.145, 0.247)
H14: at (1.341, 1.242, -3.788); force (-5.260, 0.532, 0.032)
H15: at (0.544, -1.387, -2.660); force (-1.028, 2.089, 0.697)
H16: at (2.117, 0.766, -1.573); force (-0.084, -3.167, -2.672)
H17: at (-0.509, -1.073, -0.570); force (1.115, -0.023, -0.892)
H18: at (1.076, -1.491, -0.301); force (1.265, -0.577, -0.200)
H19: at (-1.437, 1.082, 1.201); force (2.407, -0.724, 0.269)
H20: at (0.103, 1.688, 1.973); force (0.766, 1.220, -0.400)
H21: at (1.171, -0.673, 2.597); force (-3.599, 1.809, -0.608)
H22: at (-1.968, 0.291, 3.354); force (2.173, -3.548, -0.228)
H23: at (-0.763, -0.968, 4.502); force (-0.827, 1.055, -3.338)
H24: at (-0.684, -2.495, 2.506); force (1.839, -0.949, 0.358)
H25: at (-1.795, -1.624, 1.721); force (2.242, 0.765, 0.288)

COC/C=C\C=N/c1ccc(C(F)(F)F)cc1

Energy above the relaxed shape: 0.458 eV

C1: at (0.609, 4.852, 2.310); force (0.733, -2.194, -0.578)
O2: at (0.367, 3.506, 1.739); force (0.898, 2.171, 0.259)
C3: at (-0.542, 2.840, 2.522); force (-1.837, -0.521, -0.879)
C4: at (-0.910, 1.506, 1.933); force (2.312, 0.541, -1.480)
C5: at (-0.441, 0.841, 0.848); force (0.705, 2.014, 0.324)
C6: at (0.534, 1.369, -0.153); force (-0.818, 0.568, 1.830)
N7: at (0.964, 0.710, -1.133); force (0.445, -1.206, -1.259)
C8: at (0.575, -0.647, -1.318); force (-0.287, 0.703, -0.746)
C9: at (1.210, -1.656, -0.635); force (0.212, -1.011, 0.726)
C10: at (0.884, -3.000, -0.854); force (-0.267, 0.157, -0.262)
C11: at (-0.069, -3.286, -1.816); force (-0.299, -1.425, -0.398)
C12: at (-0.434, -4.748, -2.113); force (0.307, 1.488, -0.988)
F13: at (-1.743, -4.899, -2.431); force (0.723, 0.022, 0.138)
F14: at (0.292, -5.239, -3.153); force (-0.529, 0.255, 0.227)
F15: at (-0.156, -5.506, -1.091); force (-0.067, -0.952, 1.025)
C16: at (-0.670, -2.282, -2.564); force (-0.220, -0.690, 0.297)
C17: at (-0.372, -0.983, -2.311); force (0.426, 1.905, 0.003)
H18: at (0.993, 4.691, 3.326); force (-0.063, 0.391, -0.226)
H19: at (1.345, 5.323, 1.662); force (-0.019, -0.038, 0.183)
H20: at (-0.302, 5.401, 2.305); force (-0.741, 0.476, 0.115)
H21: at (-0.202, 2.713, 3.543); force (0.178, -0.111, 0.411)
H22: at (-1.515, 3.396, 2.559); force (0.537, -0.066, 0.232)
H23: at (-1.532, 0.963, 2.532); force (-1.787, -1.261, 1.557)
H24: at (-0.767, -0.150, 0.701); force (-0.486, -0.938, -0.217)
H25: at (0.916, 2.380, 0.017); force (-0.241, -0.376, -0.256)
H26: at (1.925, -1.446, 0.138); force (0.237, 0.323, 0.076)
H27: at (1.331, -3.817, -0.291); force (0.016, 0.391, -0.071)
H28: at (-1.418, -2.531, -3.282); force (-0.290, -0.156, -0.432)
H29: at (-0.831, -0.172, -2.896); force (0.220, -0.459, 0.391)

C=C[C@@H](Cc1ccccc1)O/C=C\CCl

Energy above the relaxed shape: 1.044 eV

C1: at (-0.718, 0.507, -2.413); force (0.009, -0.007, 0.030)
C2: at (-0.573, 0.760, -1.114); force (0.014, -0.016, -0.043)
C3: at (0.487, 0.151, -0.243); force (0.016, 0.016, -0.012)
C4: at (-0.087, -0.816, 0.791); force (0.034, -0.022, 0.002)
C5: at (-1.022, -0.137, 1.753); force (-0.152, 0.001, -0.014)
C6: at (-2.404, -0.186, 1.569); force (0.012, 0.019, 0.025)
C7: at (-3.261, 0.472, 2.444); force (0.115, -0.058, -0.048)
C8: at (-2.745, 1.190, 3.518); force (0.009, 0.224, 0.303)
C9: at (-1.369, 1.246, 3.710); force (1.538, 2.069, 3.156)
C10: at (-0.517, 0.586, 2.833); force (0.290, 0.169, 0.269)
O11: at (1.433, -0.599, -1.001); force (-0.026, 0.000, 0.025)
C12: at (2.325, 0.146, -1.699); force (0.032, 0.020, -0.025)
C13: at (3.118, -0.390, -2.628); force (-0.005, 0.001, 0.012)
C14: at (3.050, -1.821, -3.011); force (0.009, 0.023, -0.003)
Cl15: at (2.182, -2.026, -4.584); force (-0.001, -0.002, -0.003)
H16: at (-1.513, 0.973, -2.977); force (-0.002, 0.002, -0.007)
H17: at (-0.054, -0.163, -2.942); force (-0.007, 0.006, 0.006)
H18: at (-1.252, 1.436, -0.609); force (-0.014, 0.010, 0.007)
H19: at (1.018, 0.952, 0.286); force (-0.001, -0.003, 0.007)
H20: at (-0.599, -1.616, 0.256); force (-0.002, 0.013, 0.013)
H21: at (0.753, -1.257, 1.329); force (-0.011, 0.001, 0.000)
H22: at (-2.809, -0.744, 0.735); force (-0.003, -0.014, -0.018)
H23: at (-4.330, 0.421, 2.290); force (0.002, 0.018, 0.024)
H24: at (-3.411, 1.697, 4.202); force (-0.002, -0.006, -0.013)
H25: at (-0.838, 1.962, 4.797); force (-1.799, -2.423, -3.681)
H26: at (0.554, 0.624, 2.993); force (-0.036, -0.009, -0.019)
H27: at (2.364, 1.200, -1.446); force (0.001, -0.020, 0.000)
H28: at (3.814, 0.257, -3.139); force (-0.007, 0.000, -0.002)
H29: at (4.033, -2.254, -3.166); force (-0.007, -0.004, -0.003)
H30: at (2.496, -2.404, -2.285); force (-0.006, -0.009, 0.009)